A distorted molecule: computed forces (kcal/mol/Å, ±0.2) and positions (Å); atoms in the order of the SMILES, hydrogens last

C#CCCN(C)/C=C/C(=O)OC:

Energy above the relaxed shape: 46.4 kcal/mol

25
forces, positions
C 15.9 -43.9 -31.2 2.261 1.057 1.984
C 6.0 -29.9 -31.7 2.601 0.121 1.302
C 64.0 83.4 70.3 2.966 -1.090 0.379
C -49.1 4.5 -25.5 1.794 -1.912 0.127
N 13.6 -41.1 46.9 0.755 -1.225 -0.690
C -61.0 99.2 -13.0 1.091 -0.896 -2.006
C -17.7 35.0 36.8 -0.310 -0.713 -0.054
C -0.9 9.0 -64.7 -1.148 0.255 -0.504
C 95.3 -34.3 -70.1 -2.280 0.809 0.288
O -30.7 -14.8 90.1 -2.429 0.566 1.423
O -87.0 53.3 28.1 -2.932 1.639 -0.452
C 157.9 23.3 22.3 -4.122 2.206 0.430
H -15.6 39.1 28.8 1.892 1.828 2.530
H -18.6 -18.8 12.9 3.512 -0.632 -0.493
H -23.7 2.8 -27.2 3.759 -1.600 1.026
H 2.3 0.7 -1.6 1.324 -2.260 1.045
H 7.5 -33.7 -13.1 2.104 -2.727 -0.460
H 16.9 -15.1 10.6 0.180 -0.850 -2.659
H 1.8 -19.0 0.7 1.420 0.187 -2.060
H 46.5 -45.1 -26.5 1.835 -1.472 -2.380
H 4.7 -3.6 -25.8 -0.432 -0.955 1.032
H -1.3 -19.4 48.1 -1.070 0.667 -1.590
H -10.0 -10.9 -30.4 -3.692 2.726 1.337
H -64.1 -90.4 31.5 -4.651 1.439 0.721
H -52.7 69.6 -66.2 -4.539 2.785 -0.242